**Vibrations (computed, gas phase, harmonic)**

CC(=O)CCC(=O)/N=C/C(N)=O, C7H10N2O3:

Harmonic vibrations (cm^-1): 28, 35, 47, 90, 97, 112, 133, 147, 230, 246, 292, 296, 365, 445, 460, 496, 539, 588, 607, 626, 669, 721, 781, 827, 904, 932, 956, 999, 1002, 1038, 1080, 1105, 1161, 1203, 1222, 1256, 1344, 1379, 1395, 1402, 1410, 1448, 1468, 1474, 1487, 1609, 1699, 1768, 1775, 1779, 3046, 3053, 3064, 3096, 3118, 3124, 3130, 3167, 3603, 3747
Zero-point energy: 451 kJ/mol
Entropy at 298.15 K (vibrations below 60 cm^-1 counted as 60): 484.7 J/(mol K)
Rotational constants (GHz): 1.869, 0.456, 0.405

CC(=O)CCC(=O)/N=C\C(N)=O, C7H10N2O3:

Harmonic vibrations (cm^-1): 23, 38, 41, 72, 101, 141, 162, 196, 239, 272, 297, 361, 441, 450, 468, 528, 532, 551, 599, 634, 673, 738, 780, 799, 888, 911, 957, 968, 1000, 1039, 1084, 1124, 1150, 1198, 1224, 1264, 1372, 1384, 1398, 1404, 1415, 1448, 1457, 1474, 1486, 1639, 1726, 1743, 1759, 1777, 3043, 3047, 3061, 3101, 3111, 3116, 3151, 3165, 3578, 3712
Zero-point energy: 452 kJ/mol
Entropy at 298.15 K (vibrations below 60 cm^-1 counted as 60): 475.2 J/(mol K)
Rotational constants (GHz): 1.653, 0.599, 0.514

CC(=O)CCC(=O)/N=C/C1CC1, C9H13NO2:

Harmonic vibrations (cm^-1): 7, 38, 47, 95, 106, 117, 130, 144, 237, 282, 304, 338, 392, 412, 462, 518, 594, 627, 658, 776, 785, 811, 841, 882, 886, 925, 953, 966, 1002, 1015, 1038, 1058, 1083, 1086, 1133, 1170, 1198, 1207, 1211, 1221, 1239, 1260, 1349, 1377, 1394, 1411, 1440, 1448, 1461, 1475, 1476, 1487, 1514, 1710, 1758, 1772, 3041, 3042, 3047, 3065, 3096, 3116, 3120, 3150, 3154, 3163, 3203, 3239, 3252
Zero-point energy: 544 kJ/mol
Entropy at 298.15 K (vibrations below 60 cm^-1 counted as 60): 479.5 J/(mol K)
Rotational constants (GHz): 1.915, 0.426, 0.391